**Computed bond lengths and angles (isolated molecules, atoms numbered as in the SMILES, hydrogens last)**

C#COB(O)[C@]12OC[C@H](C#C)C[C@@H]1C[C@H](/C(O)=N\c1nn[nH]n1)O2:

bond	length (Å)
C1#C2	1.201
C2-O3	1.308
O3-B4	1.384
B4-O5	1.342
B4-C6	1.609
C6-O7	1.416
O7-C8	1.426
C8-C9	1.540
C9-C10	1.460
C10#C11	1.205
C9-C12	1.542
C12-C13	1.514
C13-C14	1.517
C14-C15	1.552
C15-C16	1.507
C16-O17	1.337
C16=N18	1.274
N18-C19	1.377
C19:N20	1.361
N20:N21	1.309
N21:N22	1.315
N22:N23	1.322
C15-O24	1.433
C13-C6	1.514
N23:C19	1.331
O24-C6	1.427

angle	value (degrees)
C1-C2-O3	176.0
C2-O3-B4	121.4
O3-B4-O5	119.6
O3-B4-C6	120.0
O5-B4-C6	120.4
B4-C6-O7	108.3
B4-C6-C13	120.8
B4-C6-O24	106.1
O7-C6-C13	109.9
O7-C6-O24	107.8
C13-C6-O24	103.1
C6-O7-C8	108.3
O7-C8-C9	113.0
C8-C9-C10	109.1

C#COB(O)[C@H]1C[C@](OC)(C(=O)C(=O)OC)CCC[C@H]1CC:

bond	length (Å)
C1#C2	1.201
C2-O3	1.305
O3-B4	1.398
B4-O5	1.340
B4-C6	1.583
C6-C7	1.541
C7-C8	1.537
C8-O9	1.437
O9-C10	1.424
C8-C11	1.532
C11=O12	1.205
C11-C13	1.531
C13=O14	1.202
C13-O15	1.331
O15-C16	1.438
C8-C17	1.528
C17-C18	1.530
C18-C19	1.530
C19-C20	1.530
C20-C21	1.531
C21-C22	1.522
C20-C6	1.547

angle	value (degrees)
C1-C2-O3	175.9
C2-O3-B4	121.6
O3-B4-O5	117.6
O3-B4-C6	114.9
O5-B4-C6	127.4
B4-C6-C7	116.4
B4-C6-C20	115.1
C7-C6-C20	111.8
C6-C7-C8	119.3
C7-C8-O9	106.3
C7-C8-C11	106.5
C7-C8-C17	115.1
O9-C8-C11	106.2
O9-C8-C17	112.8

C#COB(O)[C@H]1CC[C@H](C)C[C@]1(NC(=O)[C@H]1CCNC1)S(C)(=O)=O:

bond	length (Å)
C1#C2	1.201
C2-O3	1.307
O3-B4	1.398
B4-O5	1.333
B4-C6	1.587
C6-C7	1.547
C7-C8	1.522
C8-C9	1.522
C9-C10	1.521
C9-C11	1.524
C11-C12	1.539
C12-N13	1.465
N13-C14	1.351
C14=O15	1.230
C14-C16	1.511
C16-C17	1.546
C17-C18	1.540
C18-N19	1.462
N19-C20	1.456
C12-S21	1.843
S21-C22	1.767
S21=O23	1.432
S21=O24	1.442
C12-C6	1.541
C20-C16	1.558

angle	value (degrees)
C1-C2-O3	176.0
C2-O3-B4	121.2
O3-B4-O5	118.5
O3-B4-C6	114.2
O5-B4-C6	127.2
B4-C6-C7	108.7
B4-C6-C12	120.1
C7-C6-C12	112.4
C6-C7-C8	112.5
C7-C8-C9	111.2
C8-C9-C10	111.8
C8-C9-C11	109.1
C10-C9-C11	110.2
C9-C11-C12	111.8

C#COB(O)[C@H]1CC[C@H](C)C[C@@]1(NC(=O)[C@H]1CCNC1)S(C)(=O)=O:

bond	length (Å)
C1#C2	1.203
C2-O3	1.301
O3-B4	1.399
B4-O5	1.361
B4-C6	1.584
C6-C7	1.532
C7-C8	1.521
C8-C9	1.521
C9-C10	1.522
C9-C11	1.529
C11-C12	1.533
C12-N13	1.452
N13-C14	1.365
C14=O15	1.220
C14-C16	1.514
C16-C17	1.545
C17-C18	1.537
C18-N19	1.463
N19-C20	1.458
C12-S21	1.840
S21-C22	1.765
S21=O23	1.435
S21=O24	1.448
C12-C6	1.550
C20-C16	1.558

angle	value (degrees)
C1-C2-O3	178.1
C2-O3-B4	117.9
O3-B4-O5	120.6
O3-B4-C6	117.9
O5-B4-C6	120.1
B4-C6-C7	113.3
B4-C6-C12	113.2
C7-C6-C12	112.9
C6-C7-C8	111.0
C7-C8-C9	111.2
C8-C9-C10	111.4
C8-C9-C11	111.1
C10-C9-C11	109.1
C9-C11-C12	115.7